Computed bond strengths of NC(=O)c1sccc1Cl (gas phase, 298.15 K, from a machine-learned potential, ±2 kJ/mol):

| bond | radicals formed | bond dissociation enthalpy (kJ/mol) |
| --- | --- | --- |
| C-Cl | NC(=O)c1[c]ccs1 + chlorine atom ([Cl]) | 408 |
| C-N | amino radical ([NH2]) + O=[C]c1sccc1Cl | 414 |
| C-C | N[C]=O + Clc1[c]scc1 | 453 |
| N-H | [NH]C(=O)c1sccc1Cl + hydrogen atom ([H]) | 474 |
| C-H | NC(=O)c1sc[c]c1Cl + hydrogen atom ([H]) | 488 |
| C-H | NC(=O)c1s[c]cc1Cl + hydrogen atom ([H]) | 492 |